Computed binding of pairs of molecules (gas phase, best geometry found, against the relaxed molecules far apart, from a machine-learned potential, ±0.004 eV):

pair	binding energy (eV)
NC(=S)NCCl with CC	0.067
C=CCC(Cl)Cl with c1ccoc1	0.200
COC[P@@H]CCl with CSC	0.206
C[SiH2]C(N)=O with Clc1ccccc1	0.217
O[C@@H](Cl)C1CC1 with CF	0.234
O=S(=O)(O)CO with c1ccncc1	0.727